## Isomers (calculated, isolated molecules, 298.15 K)

### C10H11FN2OS (±3 kJ/mol)

isomer: relative enthalpy (kJ/mol)
- CSc1ccc([C@H](C)[C@@H](F)OC#N)nc1: 108.4
- CC(=O)c1nncc2c1[C@H](S)C[C@@H](F)C2: 91.6
- CC(=O)CNC(=S)Nc1ccc(F)cc1: 0.0

### C15H15N3S2 (±1.3 kJ/mol)

- NC[C@H]1CSCS[C@H]1C#Cc1ncc2ccccc2n1: 7.0
- NC[C@H]1CSCS[C@@H]1C#Cc1ncc2ccccc2n1: 0.0

### C5H7F2NO3 (±0.9 kJ/mol)

- COC(=O)C/C(=N/O)C(F)F: 9.1
- COC(=O)C/C(=N\O)C(F)F: 0.0

### C18H22N2O3 (±1.4 kJ/mol)

- O=C[C@H]1c2ccccc2N[C@H]1C(=O)O[C@H]1C[C@H]2CCC[C@@H]2CN1: 21.0
- O=C[C@H]1c2ccccc2N[C@H]1C(=O)O[C@@H]1C[C@@H]2CCC[C@@H]2CN1: 13.1
- O=C[C@H]1c2ccccc2N[C@H]1C(=O)O[C@H]1C[C@@H]2CCC[C@@H]2CN1: 5.4
- O=C[C@H]1c2ccccc2N[C@H]1C(=O)O[C@@H]1C[C@H]2CCC[C@@H]2CN1: 0.0

### C16H24N4O2S2 (±4 kJ/mol)

- ON[C@H]1CC[C@H]2SCC[C@H](S[C@H]3Cc4cnnnc4CO3)C[C@H]2C1: 381.6
- C[C@H]1CCC[C@H](Sc2cccc(S[C@]3(/C=N/O)NCCO3)c2)NN1: 336.7
- C=C[C@H]1CC[C@]2(S(=O)(=O)c3ccc(NN)cc3S)[C@H](NN)CC[C@H]12: 275.0
- O=S(=O)(N[C@]12CCCC[C@@H]1Cc1cnncc1C2)[C@@H]1CCSCN1: 115.3
- NC(=O)[C@]1(CO)CN[C@H]2S[C@@H]3CNCC[C@]3(CCc3cncs3)[C@H]21: 33.3
- CCc1nc(NC)nc2c(S(=O)(=O)NC(C)C)cc(C)c(SC)c12: 0.0

### C6H12N2O3 (±0.9 kJ/mol)

- N[C@H](C(=O)NCCO)[C@@H]1CO1: 3.6
- N[C@H](C(=O)NCCO)[C@H]1CO1: 0.0